Distorted molecules: calculated positions (bohr) and forces (hartree/bohr, ±0.00018); atoms in the order of the SMILES, hydrogens last

C(=C\C[C@@H]1CO1)/Cc1ccccc1

Energy above the relaxed shape: 0.0718 hartree

{"atoms": ["C", "C", "C", "C", "C", "O", "C", "C", "C", "C", "C", "C", "C", "H", "H", "H", "H", "H", "H", "H", "H", "H", "H", "H", "H", "H", "H"],
 "positions": [[-0.184, -0.448, 2.916], [-1.133, 1.832, 3.4], [-3.561, 2.875, 3.832], [-5.08, 3.982, 1.863], [-4.188, 4.046, -0.747], [-3.621, 6.069, 0.966], [2.546, -0.955, 2.337], [2.863, -1.921, -0.329], [2.682, -0.255, -2.366], [2.889, -1.127, -4.833], [3.266, -3.688, -5.302], [3.446, -5.361, -3.287], [3.248, -4.477, -0.818], [-1.442, -2.069, 2.847], [0.118, 3.456, 3.43], [-4.117, 3.292, 5.683], [-4.919, 0.565, 3.964], [-7.048, 4.449, 2.198], [-2.583, 2.896, -1.276], [-5.493, 4.536, -2.244], [3.3, -2.354, 3.652], [3.629, 0.781, 2.591], [2.381, 1.737, -2.007], [2.756, 0.189, -6.392], [3.421, -4.369, -7.22], [3.743, -7.352, -3.634], [3.398, -5.787, 0.747]],
 "forces": [[-0.0102, -0.0008, 0.0011], [0.0562, 0.0289, -0.008], [-0.1039, -0.1501, 0.0123], [0.0067, 0.0322, -0.0133], [0.0049, -0.0009, 0.003], [-0.0035, 0.023, -0.0247], [0.0004, 0.0016, 0.0012], [-0.0008, 0.0003, -0.0003], [0.0001, -0.0003, 0.0], [0.0, 0.0002, -0.0006], [-0.0001, 0.0004, 0.0007], [0.0001, -0.0001, -0.0002], [0.0, -0.0002, 0.0004], [-0.0015, 0.0, 0.0001], [0.0209, -0.0046, -0.0034], [0.0038, 0.0251, 0.0275], [0.0266, 0.051, -0.0005], [0.0016, -0.0041, 0.0044], [0.0002, -0.0005, -0.0006], [-0.0009, -0.0008, 0.0009], [-0.0005, -0.0001, 0.0001], [-0.0003, -0.0002, 0.0], [-0.0001, 0.0002, 0.0001], [0.0, -0.0002, 0.0004], [0.0001, -0.0001, -0.0004], [0.0, 0.0001, 0.0001], [0.0, 0.0, -0.0001]]}

COC(=O)CCCCP(=O)(O)O

Energy above the relaxed shape: 0.1873 hartree

{"atoms": ["C", "O", "C", "O", "C", "C", "C", "C", "P", "O", "O", "O", "H", "H", "H", "H", "H", "H", "H", "H", "H", "H", "H", "H", "H"],
 "positions": [[5.662, -5.937, 0.579], [5.739, -3.192, -0.275], [3.543, -2.418, -1.339], [1.586, -3.697, -1.927], [3.513, 0.314, -2.066], [0.502, 1.057, -2.473], [-0.848, 1.549, -0.033], [-3.477, 2.328, -0.751], [-5.5, 2.702, 2.019], [-8.194, 3.964, 1.323], [-3.752, 4.395, 3.984], [-5.328, 0.132, 3.117], [7.472, -6.232, 1.371], [5.625, -6.733, -1.299], [4.167, -6.165, 1.628], [4.286, 1.311, -0.326], [4.441, 0.142, -3.498], [-0.107, -0.144, -3.986], [0.689, 3.262, -3.329], [-0.841, -0.264, 0.695], [0.22, 2.632, 1.059], [-4.419, 1.145, -1.82], [-3.509, 4.134, -1.729], [-4.883, 5.852, 4.704], [-6.741, -0.268, 3.767]],
 "forces": [[0.0736, 0.0568, -0.1005], [-0.0305, -0.0128, 0.0115], [-0.0638, -0.0368, -0.013], [0.078, 0.012, 0.0336], [-0.1445, 0.0087, 0.2027], [0.0964, 0.0948, -0.0347], [-0.0374, -0.064, -0.0822], [0.0208, 0.0846, 0.084], [-0.0534, 0.158, -0.0779], [0.1005, -0.0559, 0.0398], [-0.0576, 0.0338, 0.0063], [0.1244, -0.0367, -0.0279], [0.0122, -0.0029, 0.0151], [-0.0082, -0.0236, 0.0058], [-0.0784, -0.0188, 0.057], [-0.0002, -0.0013, -0.0346], [0.1137, 0.0154, -0.1723], [-0.0189, -0.0055, 0.0045], [-0.0045, -0.0574, 0.0095], [-0.0105, -0.0381, 0.0331], [0.0359, 0.0577, 0.0467], [-0.0402, -0.0687, -0.0567], [0.0025, 0.0036, 0.0002], [0.0355, -0.0459, -0.0251], [-0.1455, -0.0568, 0.0753]]}